**Conformers, computed (gas phase, atoms numbered as in the SMILES, hydrogens last, from a machine-learned potential, ±0.1 kcal/mol)**

C=C[C@@H](OC/C=C/B(O)O)c1ccccc1

| conformer | shape | ΔE (kcal/mol) |
| --- | --- | --- |
| 1 | C1-C2-C3-O4 121°; C2-C3-O4-C5 -68°; C3-O4-C5-C6 -66°; O4-C5-C6-C7 132°; C6-C7-B8-O9 -178° | 0.00 |
| 2 | C1-C2-C3-O4 121°; C2-C3-O4-C5 -69°; C3-O4-C5-C6 -172°; O4-C5-C6-C7 -131°; C6-C7-B8-O9 1° | 0.60 |
| 3 | C1-C2-C3-O4 124°; C2-C3-O4-C5 -157°; C3-O4-C5-C6 -73°; O4-C5-C6-C7 127°; C6-C7-B8-O9 174° | 3.71 |
| 4 | C1-C2-C3-O4 124°; C2-C3-O4-C5 -168°; C3-O4-C5-C6 -82°; O4-C5-C6-C7 132°; C6-C7-B8-O9 177° | 3.78 |
| 5 | C1-C2-C3-O4 126°; C2-C3-O4-C5 -61°; C3-O4-C5-C6 98°; O4-C5-C6-C7 -136°; C6-C7-B8-O9 180° | 4.61 |

C=C[C@@H](OC/C=C\B(O)O)c1ccccc1

| conformer | shape | ΔE (kcal/mol) |
| --- | --- | --- |
| 1 | C1-C2-C3-O4 -6°; C2-C3-O4-C5 -177°; C3-O4-C5-C6 62°; O4-C5-C6-C7 58°; C6-C7-B8-O9 -22°; hydrogen bond O9-H···O4 1.79 Å | 0.00 |
| 2 | C1-C2-C3-O4 -4°; C2-C3-O4-C5 -177°; C3-O4-C5-C6 61°; O4-C5-C6-C7 61°; C6-C7-B8-O9 -26°; hydrogen bond O9-H···O4 1.81 Å | 2.61 |
| 3 | C1-C2-C3-O4 123°; C2-C3-O4-C5 180°; C3-O4-C5-C6 63°; O4-C5-C6-C7 -123°; C6-C7-B8-O9 155° | 3.38 |

C=C[C@@H](OC/C=C/B(O)O)c1ccncc1

| conformer | shape | ΔE (kcal/mol) |
| --- | --- | --- |
| 1 | C1-C2-C3-O4 120°; C2-C3-O4-C5 -78°; C3-O4-C5-C6 -81°; O4-C5-C6-C7 -6°; C6-C7-B8-O9 177° | 0.00 |
| 2 | C1-C2-C3-O4 122°; C2-C3-O4-C5 -66°; C3-O4-C5-C6 -171°; O4-C5-C6-C7 3°; C6-C7-B8-O9 2° | 0.60 |
| 3 | C1-C2-C3-O4 122°; C2-C3-O4-C5 -76°; C3-O4-C5-C6 -81°; O4-C5-C6-C7 -6°; C6-C7-B8-O9 178° | 1.16 |